Bonds broken and formed, calculated (isolated molecules, 298.15 K, bond dissociation enthalpies in kcal/mol, from a machine-learned potential, ±0.5 kcal/mol)

CC(C#N)c1ccc(C(F)(F)F)cc1 + OO → N#CO + CC(O)c1ccc(C(F)(F)F)cc1; broken C-C in CC(C#N)c1ccc(C(F)(F)F)cc1 105.9, O-O in OO 50.1; formed C-O in N#CO 117.6, C-O in CC(O)c1ccc(C(F)(F)F)cc1 83.2; ΔH 156.0 - 200.8 = -44.8 kcal/mol

COCc1cnc[nH]1 + O → COO + Cc1cnc[nH]1; broken O-C in COCc1cnc[nH]1 72.2, O-H in O 118.6; formed O-O in COO 44.1, C-H in Cc1cnc[nH]1 88.3; ΔH 190.8 - 132.4 = 58.4 kcal/mol

C=Cc1ccccc1C(C)(C)C + O → CC(C)(C)c1ccccc1O + C=C; broken C-C in C=Cc1ccccc1C(C)(C)C 108.8, O-H in O 118.6; formed C-O in CC(C)(C)c1ccccc1O 108.6, C-H in C=C 110.5; ΔH 227.4 - 219.1 = 8.3 kcal/mol

CC(=O)NC(C)=S + ClCl → CC(=S)NC(=O)CCl + Cl; broken C-H in CC(=O)NC(C)=S 98.1, Cl-Cl in ClCl 57.8; formed C-Cl in CC(=S)NC(=O)CCl 77.9, H-Cl in Cl 103.0; ΔH 155.9 - 180.9 = -25.0 kcal/mol